A distorted molecule, calculated positions (Å), relaxed positions (Å), forces (eV/Å, ±0.009) and work on the way back, half of force times distance (eV). Atoms in the order of the SMILES, hydrogens last

C=C[C@H](S/C=C/c1ccccc1)[C@@H]1CO1

C1: at (-2.928, 0.789, -4.112); relaxed (-2.928, 0.789, -4.112); force (0.019, -0.007, 0.026); work (0.000)
C2: at (-2.828, 0.330, -2.865); relaxed (-2.828, 0.330, -2.865); force (0.000, 0.011, -0.037); work (0.000)
C3: at (-1.545, 0.143, -2.112); relaxed (-1.545, 0.143, -2.112); force (0.029, 0.048, -0.012); work (0.000)
S4: at (-1.673, 1.159, -0.598); relaxed (-1.673, 1.159, -0.598); force (0.006, -0.012, -0.003); work (0.000)
C5: at (-0.380, 0.473, 0.361); relaxed (-0.380, 0.473, 0.361); force (-0.281, 0.115, 0.177); work (0.000)
C6: at (-0.417, 0.482, 1.701); relaxed (-0.417, 0.482, 1.701); force (-2.938, 1.174, 1.555); work (0.000)
C7: at (0.667, 0.037, 2.580); relaxed (0.667, 0.037, 2.580); force (-0.184, 0.070, 0.145); work (0.000)
C8: at (1.946, -0.282, 2.109); relaxed (1.946, -0.282, 2.109); force (-0.004, 0.010, -0.048); work (0.000)
C9: at (2.932, -0.724, 2.979); relaxed (2.932, -0.724, 2.979); force (0.011, -0.001, 0.002); work (0.000)
C10: at (2.668, -0.845, 4.341); relaxed (2.668, -0.845, 4.341); force (0.007, -0.011, 0.037); work (0.000)
C11: at (1.406, -0.518, 4.824); relaxed (1.406, -0.518, 4.824); force (0.014, -0.007, -0.013); work (0.000)
C12: at (0.418, -0.081, 3.950); relaxed (0.418, -0.081, 3.950); force (0.003, -0.016, 0.060); work (0.000)
C13: at (-0.321, 0.496, -2.907); relaxed (-0.321, 0.496, -2.907); force (-0.038, -0.008, 0.018); work (0.000)
C14: at (0.343, -0.504, -3.739); relaxed (0.343, -0.504, -3.739); force (0.013, -0.013, -0.017); work (0.000)
O15: at (0.898, -0.117, -2.478); relaxed (0.898, -0.117, -2.478); force (0.002, 0.006, 0.015); work (0.000)
H16: at (-3.894, 0.894, -4.583); relaxed (-3.894, 0.894, -4.583); force (-0.007, 0.001, -0.003); work (0.000)
H17: at (-2.060, 1.067, -4.694); relaxed (-2.060, 1.067, -4.694); force (-0.012, -0.004, 0.004); work (0.000)
H18: at (-3.724, 0.069, -2.315); relaxed (-3.724, 0.069, -2.315); force (-0.008, -0.005, 0.002); work (0.000)
H19: at (-1.461, -0.896, -1.786); relaxed (-1.461, -0.896, -1.786); force (0.001, -0.026, 0.007); work (0.000)
H20: at (0.470, 0.100, -0.194); relaxed (0.470, 0.100, -0.194); force (0.034, -0.020, 0.024); work (0.000)
H21: at (-1.493, 0.912, 2.295); relaxed (-1.313, 0.841, 2.196); force (3.355, -1.332, -1.882); work (0.442)
H22: at (2.178, -0.175, 1.058); relaxed (2.178, -0.175, 1.058); force (0.002, -0.001, -0.009); work (0.000)
H23: at (3.914, -0.966, 2.596); relaxed (3.914, -0.966, 2.596); force (-0.023, 0.008, 0.001); work (0.000)
H24: at (3.440, -1.184, 5.018); relaxed (3.440, -1.184, 5.018); force (-0.020, 0.013, -0.021); work (0.000)
H25: at (1.191, -0.602, 5.880); relaxed (1.191, -0.602, 5.880); force (0.000, -0.002, 0.000); work (0.000)
H26: at (-0.565, 0.169, 4.330); relaxed (-0.565, 0.169, 4.330); force (0.014, 0.004, -0.022); work (0.000)
H27: at (-0.218, 1.544, -3.166); relaxed (-0.218, 1.544, -3.166); force (0.000, 0.005, -0.002); work (0.000)
H28: at (0.913, -0.189, -4.603); relaxed (0.913, -0.189, -4.603); force (0.001, -0.002, -0.006); work (0.000)
H29: at (-0.057, -1.510, -3.770); relaxed (-0.057, -1.510, -3.770); force (-0.001, 0.002, 0.002); work (0.000)

Sum of the work: 0.442 eV. Energy above the relaxed shape: 0.541 eV